Isomers, computed (gas phase, 298.15 K):

C5H9NOS (±0.8 kJ/mol):

isomer: enthalpy above the lowest of these (kJ/mol)
N[C@H]1CC[C@@H](S)C1=O: 0
N[C@H]1CC[C@H](S)C1=O: 1

C13H20N4O2S (±4 kJ/mol):

COC(=O)[C@H]1N[C@H]2NCCC[C@H]2[C@@H]1[C@@H](C)c1cnsn1: 0
O=S(=O)(Nc1ccncn1)[C@H]1CCCC[C@@H]2CCN[C@@H]21: 10
O=C(Nc1ccsn1)[C@H]1CCCCO[C@@H]2CNCN[C@@H]21: 26
CN[C@H]1OCC[C@@H](NCc2ncccc2NC(C)=O)S1: 28
O=S(=O)(N[C@H]1C[C@H]2CCNC[C@@H]2CN1)c1cccnc1: 47
CCO[C@H]1CCC[C@@H](/N=N/c2nccs2)N(C(C)=O)C1: 142
NC[C@H]1C[C@H](N)[C@@H]2O[C@@H](/N=N/c3cccs3)C[C@H]2[C@@H]1O: 149
OCC/C(=N\[C@H]1NCC[C@H]2CSCC[C@H]21)c1conn1: 206
C(=N\c1n[nH]cc1O[C@H]1CCNC1)/[C@H]1CCCSOC1: 262
CO[C@H]1CN(/C=C/c2cnon2)[C@@H](NC2CCCC2)S1: 335
CN(C)c1cc(S[C@H](C2CCCCC2)[N+](=O)[O-])cnn1: 365

C14H26N4O3S2 (±4 kJ/mol):

CN(CS(=O)(=O)N[C@H]1N[C@@H](C(C)(C)C)CCCS1)c1ncco1: 0
NN[C@H]1CCSC[C@H](S(=O)(=O)N[C@]23CC[C@H](C(N)=O)C[C@H]2C3)C1: 39

C9H19NO3 (±1 kJ/mol):

CCO[C@H]1CNCC[C@H](O)[C@@H]1CO: 0
CCO[C@H]1CNCC[C@H](O)[C@H]1CO: 3
CCO[C@H]1CNCC[C@@H](O)[C@H]1CO: 3
CCO[C@H]1CNCC[C@@H](O)[C@@H]1CO: 12

C11H17N5O5 (±1.3 kJ/mol):

C[C@]12[C@@H](/C=C/C(=O)O)NC[C@@H]1[C@@H](N(N)C(N)=O)[C@H]2[N+](=O)[O-]: 0
C[C@]12[C@@H](/C=C/C(=O)O)NC[C@@H]1[C@H](N(N)C(N)=O)[C@@H]2[N+](=O)[O-]: 15
C[C@]12[C@H](/C=C\C(=O)O)NC[C@@H]1[C@H](N(N)C(N)=O)[C@@H]2[N+](=O)[O-]: 20
C[C@]12[C@H](/C=C/C(=O)O)NC[C@@H]1[C@H](N(N)C(N)=O)[C@@H]2[N+](=O)[O-]: 25

C8H13FO (±0.8 kJ/mol):

OCC[C@H]1CCC=C[C@@H]1F: 0
OCC[C@H]1CCC=C[C@H]1F: 3